Enthalpies of isomers, computed (isolated molecules, 298.15 K)

C11H13NO2 (±0.01 eV):

isomer: relative enthalpy (eV)
C[C@H]1COC(=O)[C@H]1c1ccc(N)cc1: 0.050
C[C@H]1COC(=O)[C@@H]1c1ccc(N)cc1: 0.000

C14H22N6O (±0.04 eV):

C=CNCC(C)(C)[N@]1[C@H]2[C@H](/N=N/c3ncon3)CCC[C@H]21: 4.255
NN[C@]1(N/C=N/O)CCCC[C@@H](/N=N/c2ccccc2)C1: 3.694
CC[C@H]1CN[C@@H]2CO[C@H](/C=N/c3ncc(N(C)C)nn3)[C@H]12: 2.457
O=C(N[C@H]1CNc2n[nH]nc2C1)N[C@@H]1C[C@H]2CCCC[C@H]21: 0.623
C[C@H]1NCN[C@H]2C[C@H](NC(=O)c3ncncn3)CCC[C@H]12: 0.000

C12H21NO2S2 (±0.03 eV):

CS[C@]12CSCC[C@H]1CCCC[C@@H]([N+](=O)[O-])C2: 3.259
C1CC[C@H](N[C@H]2CC[C@@H]3OCOC[C@H]3S2)SC1: 1.191
CC(=O)[C@H]1C[C@H]2[C@@H](CNC[C@@]2(S)CCO)[C@@H]1S: 0.761
C[C@H]1C[C@](C)(S)C[C@@H]1C(=O)O[C@H]1CCSCN1: 0.000

C10H13N3O2 (±0.03 eV):

CC(=O)NCOC(=N)Cc1ccncc1: 1.056
N=C(CC(N)=O)OCc1ccc(N)cc1: 0.791
NC(=O)CNC(=O)NCc1ccccc1: 0.000

C5H8N2 (±0.014 eV):

C#CC[C@H]1N[C@@H]1N: 1.904
C#CC/C=N/CN: 1.496
C=CCNCC#N: 0.336
C=CC[C@H](N)C#N: 0.000

C7H14N2O (±0.02 eV):

CN(C)C/C=C/C(=O)CN: 1.336
N#CC[C@H](CN)CCCO: 0.509
CC(C)C[C@](N)(O)CC#N: 0.000

C11H9F3O (±0.011 eV):

O=C[C@H](/C=C\c1ccc(F)cc1)C(F)F: 0.047
O=C[C@H](/C=C/c1ccc(F)cc1)C(F)F: 0.000

C6H15NOS2 (±0.02 eV):

COCCSSCN(C)C: 0.440
CN(C)CSSCCCO: 0.000